Bond lengths and angles (calculated, gas phase, atoms numbered as in the SMILES, hydrogens last):

COCC[C@@H](F)S:

bond: length (Å)
- C1-O2: 1.409
- O2-C3: 1.411
- C3-C4: 1.513
- C4-C5: 1.513
- C5-F6: 1.390
- C5-S7: 1.799

angle: value (degrees)
- C1-O2-C3: 111.4
- O2-C3-C4: 108.2
- C3-C4-C5: 111.5
- C4-C5-F6: 108.8
- C4-C5-S7: 109.5
- F6-C5-S7: 110.4

O=C1CC[C@@H](C2CC2)C[C@@H]1O:

bond: length (Å)
- O1=C2: 1.214
- C2-C3: 1.503
- C3-C4: 1.535
- C4-C5: 1.531
- C5-C6: 1.511
- C6-C7: 1.500
- C7-C8: 1.506
- C5-C9: 1.531
- C9-C10: 1.529
- C10-O11: 1.401
- C10-C2: 1.515
- C8-C6: 1.501

angle: value (degrees)
- O1-C2-C3: 124.0
- O1-C2-C10: 120.2
- C3-C2-C10: 115.8
- C2-C3-C4: 110.0
- C3-C4-C5: 112.1
- C4-C5-C6: 112.2
- C4-C5-C9: 110.0
- C6-C5-C9: 112.5
- C5-C6-C7: 118.8
- C5-C6-C8: 118.8
- C7-C6-C8: 60.2
- C6-C7-C8: 59.9
- C7-C8-C6: 59.9
- C5-C9-C10: 112.5